## Enthalpies of homolysis (calculated, isolated molecules, 298.15 K, some bonds left out, machine-learned potential, ±0.5 kcal/mol)

### CC(=O)CC1C=CC=C1

bond: radicals formed; enthalpy of homolysis (kcal/mol)
C-C: [CH2]C(C)=O + [CH]1C=CC=C1; 65.9
C-H: CC(=O)C[C]1C=CC=C1 + [H]; 79.9
C-C: C[C]=O + [CH2]C1C=CC=C1; 84.5
C-C: [CH3] + O=[C]CC1C=CC=C1; 84.6
C-H: CC(=O)[CH]C1C=CC=C1 + [H]; 91.8
C-H: [CH2]C(=O)CC1C=CC=C1 + [H]; 96.4
C-H: CC(=O)CC1C=[C]C=C1 + [H]; 115.4
C-H: CC(=O)CC1[C]=CC=C1 + [H]; 116.0

### CC(=O)NC1C=CC=C1

C-H: CC(=O)N[C]1C=CC=C1 + [H]; 72.1
C-N: CC([NH])=O + [CH]1C=CC=C1; 75.4
C-C: [CH3] + O=[C]NC1C=CC=C1; 88.3
C-N: C[C]=O + [NH]C1C=CC=C1; 95.8
C-H: [CH2]C(=O)NC1C=CC=C1 + [H]; 98.4
N-H: CC(=O)[N]C1C=CC=C1 + [H]; 107.4
C-H: CC(=O)NC1C=[C]C=C1 + [H]; 115.1
C-H: CC(=O)NC1[C]=CC=C1 + [H]; 116.7

### CC(C)(C)C1C=CC=C1

C-C: C[C](C)C + [CH]1C=CC=C1; 67.8
C-H: CC(C)(C)[C]1C=CC=C1 + [H]; 79.7
C-C: [CH3] + C[C](C)C1C=CC=C1; 87.2
C-H: [CH2]C(C)(C)C1C=CC=C1 + [H]; 102.1
C-H: CC(C)(C)C1C=[C]C=C1 + [H]; 115.2
C-H: CC(C)(C)C1[C]=CC=C1 + [H]; 115.3

### CC1C=CC=C1

C-C: [CH3] + [CH]1C=CC=C1; 71.1
C-H: [CH2]C1C=CC=C1 + [H]; 101.9
C-H: CC1C=[C]C=C1 + [H]; 115.3
C-H: CC1[C]=CC=C1 + [H]; 116.0

### CCC1C=CC=C1

C-C: [CH2]C + [CH]1C=CC=C1; 70.1
C-H: CC[C]1C=CC=C1 + [H]; 79.0
C-C: [CH3] + [CH2]C1C=CC=C1; 89.8
C-H: C[CH]C1C=CC=C1 + [H]; 99.0
C-H: [CH2]CC1C=CC=C1 + [H]; 101.2
C-H: CCC1C=[C]C=C1 + [H]; 115.2
C-H: CCC1[C]=CC=C1 + [H]; 115.6

### COC(=O)C1C=CC=C1

C-C: CO[C]=O + [CH]1C=CC=C1; 73.1
C-H: COC(=O)[C]1C=CC=C1 + [H]; 76.6
C-O: [CH3] + [O]C(=O)C1C=CC=C1; 87.1
C-H: [CH2]OC(=O)C1C=CC=C1 + [H]; 99.5
C-O: C[O] + O=[C]C1C=CC=C1; 99.7
C-H: COC(=O)C1C=[C]C=C1 + [H]; 115.7
C-H: COC(=O)C1[C]=CC=C1 + [H]; 117.3